Conformers (calculated, isolated molecules, atoms numbered as in the SMILES, hydrogens last, machine-learned potential, ±0.1 kcal/mol)

**c1cc(CS[C@H]2CC[C@H]3COC[C@H]4CC[C@]342)c2cccnc2c1**

conformer,shape,ΔE (kcal/mol)
1,C2-C3-C4-S5 -109°; C3-C4-S5-C6 63°; C4-S5-C6-C7 103°,0.00
2,C2-C3-C4-S5 -111°; C3-C4-S5-C6 52°; C4-S5-C6-C7 77°,0.31
3,C2-C3-C4-S5 73°; C3-C4-S5-C6 60°; C4-S5-C6-C7 94°,1.87
4,C2-C3-C4-S5 -109°; C3-C4-S5-C6 59°; C4-S5-C6-C7 80°; C8 on C9 equatorial; C14 on C13 equatorial; C15 on C16 equatorial; C6 on C16 axial,1.87
5,C2-C3-C4-S5 -104°; C3-C4-S5-C6 176°; C4-S5-C6-C7 65°,1.97

**c1cc(CS[C@H]2CC[C@H]3COC[C@@H]4CC[C@]342)c2cccnc2c1**

conformer,shape,ΔE (kcal/mol)
1,C2-C3-C4-S5 108°; C3-C4-S5-C6 -58°; C4-S5-C6-C7 92°,0.00
2,C2-C3-C4-S5 -109°; C3-C4-S5-C6 64°; C4-S5-C6-C7 123°,1.61
3,C2-C3-C4-S5 -109°; C3-C4-S5-C6 58°; C4-S5-C6-C7 73°,1.71
4,C2-C3-C4-S5 -112°; C3-C4-S5-C6 51°; C4-S5-C6-C7 72°,1.72
5,C2-C3-C4-S5 -109°; C3-C4-S5-C6 60°; C4-S5-C6-C7 70°,1.73